Electron affinities of radicals (calculated, isolated molecules, 298.15 K, ±2 kJ/mol):

radical: anion | electron affinity (kJ/mol)
[NH]CNC(N)=S: [NH-]CNC(N)=S | 173.7
[CH2]S(=O)c1ccc(SC)s1: [CH2-]S(=O)c1ccc(SC)s1 | 222.8
[CH2]C(=O)c1cnccc1Br: [CH2-]C(=O)c1cnccc1Br | 229.0
CC1=CC(=O)[N]C=C1: Cc1cc[n-]c(=O)c1 | 257.4
CSC1=Nc2ccc(N(C)C)cc2[N]1: CSc1nc2ccc(N(C)C)cc2[n-]1 | 258.8
[NH]C(=S)NCN: [NH-]C(=S)NCN | 283.8
NC[N]C(N)=S: NC[N-]C(N)=S | 287.5
[C]#CC1CC(CC)CO1: [C-]#CC1CC(CC)CO1 | 300.9